Conformers (calculated, gas phase, atoms numbered as in the SMILES, hydrogens last, machine-learned potential, ±0.1 kcal/mol)

C=CC[C@H](C)C(C)C:

| conformer | shape | relative energy (kcal/mol) |
| --- | --- | --- |
| 1 | C1-C2-C3-C4 -123°; C2-C3-C4-C5 -175°; C3-C4-C6-C7 -171° | 0.00 |
| 2 | C1-C2-C3-C4 120°; C2-C3-C4-C5 -66°; C3-C4-C6-C7 -169° | 0.15 |
| 3 | C1-C2-C3-C4 120°; C2-C3-C4-C5 -65°; C3-C4-C6-C7 59° | 0.28 |
| 4 | C1-C2-C3-C4 123°; C2-C3-C4-C5 67°; C3-C4-C6-C7 -179° | 0.42 |
| 5 | C1-C2-C3-C4 -114°; C2-C3-C4-C5 68°; C3-C4-C6-C7 -53° | 0.49 |

C=CC[C@H](C)C(N)=O:

| conformer | shape | relative energy (kcal/mol) |
| --- | --- | --- |
| 1 | C1-C2-C3-C4 115°; C2-C3-C4-C5 -179°; C3-C4-C6-N7 -125°; C4-C6-N7-H18 178° | 0.00 |
| 2 | C1-C2-C3-C4 117°; C2-C3-C4-C5 -65°; C3-C4-C6-N7 -112°; C4-C6-N7-H18 179° | 0.72 |
| 3 | C1-C2-C3-C4 -117°; C2-C3-C4-C5 -157°; C3-C4-C6-N7 -73°; C4-C6-N7-H18 169° | 0.79 |
| 4 | C1-C2-C3-C4 -117°; C2-C3-C4-C5 55°; C3-C4-C6-N7 -179°; C4-C6-N7-H18 175° | 1.58 |

19
C=CC[C@H](C)C(N)=O conformer 1, 0.00 kcal/mol
C 2.2997 -0.2957 -1.7754
C 1.6204 0.2634 -0.7748
C 0.1875 0.6847 -0.8610
C -0.7263 -0.1225 0.0675
C -2.1767 0.3294 -0.0728
C -0.2854 0.0784 1.5075
N -0.0073 -1.0538 2.2053
O -0.2069 1.1847 2.0083
H 3.3330 -0.5899 -1.6618
H 1.8379 -0.4632 -2.7401
H 2.1152 0.4255 0.1775
H 0.0919 1.7358 -0.5805
H -0.1694 0.5746 -1.8865
H -0.6432 -1.1806 -0.1942
H -2.2621 1.3766 0.2121
H -2.8397 -0.2540 0.5648
H -2.5075 0.2191 -1.1048
H 0.3202 -0.9632 3.1499
H 0.0187 -1.9493 1.7590

19
C=CC[C@H](C)C(N)=O conformer 2, 0.72 kcal/mol
C -0.7065 -2.7377 -0.9355
C -0.8769 -1.4237 -1.0716
C -0.8815 -0.4474 0.0610
C 0.2706 0.5672 -0.0311
C 1.6276 -0.1077 0.1227
C 0.0843 1.5880 1.0767
N -0.2230 2.8502 0.6754
O 0.1823 1.2901 2.2519
H -0.7117 -3.3982 -1.7905
H -0.5618 -3.1840 0.0397
H -1.0170 -1.0111 -2.0662
H -0.8037 -0.9695 1.0152
H -1.8295 0.0979 0.0653
H 0.2173 1.0698 -1.0013
H 1.7510 -0.8903 -0.6233
H 2.4389 0.6107 0.0120
H 1.6986 -0.5528 1.1138
H -0.3691 3.5517 1.3776
H -0.2900 3.0967 -0.2919

19
C=CC[C@H](C)C(N)=O conformer 3, 0.79 kcal/mol
C 1.8433 0.6129 1.8614
C 1.5979 -0.1647 0.8067
C 0.8985 0.2739 -0.4412
C -0.4277 -0.4681 -0.7184
C -0.7825 -0.4119 -2.1950
C -1.5541 0.1346 0.1116
N -1.5159 -0.1471 1.4470
O -2.4401 0.8074 -0.3792
H 2.3656 0.2363 2.7291
H 1.5349 1.6503 1.8746
H 1.9237 -1.2006 0.8308
H 1.5580 0.0827 -1.2911
H 0.7160 1.3502 -0.4152
H -0.3052 -1.5108 -0.4115
H -0.0105 -0.9089 -2.7812
H -1.7375 -0.8949 -2.3877
H -0.8656 0.6213 -2.5268
H -2.1495 0.3780 2.0245
H -0.6494 -0.4408 1.8617

19
C=CC[C@H](C)C(N)=O conformer 4, 1.58 kcal/mol
C -2.6231 -1.1431 0.0862
C -1.3313 -1.2058 -0.2349
C -0.2181 -1.0305 0.7521
C 0.6750 0.1844 0.4769
C -0.1346 1.4788 0.3864
C 1.5303 -0.0366 -0.7650
N 2.3802 0.9826 -1.0717
O 1.4739 -1.0431 -1.4460
H -3.3959 -1.2853 -0.6555
H -2.9406 -0.9573 1.1047
H -1.0360 -1.3978 -1.2590
H 0.4078 -1.9235 0.7489
H -0.6413 -0.9209 1.7526
H 1.3753 0.2747 1.3137
H -0.7848 1.4662 -0.4865
H 0.5019 2.3601 0.3235
H -0.7648 1.5837 1.2689
H 3.0196 0.8472 -1.8327
H 2.5066 1.7662 -0.4625

C=CC[C@H](C)C=C:

| conformer | shape | relative energy (kcal/mol) |
| --- | --- | --- |
| 1 | C1-C2-C3-C4 119°; C2-C3-C4-C5 -173°; C3-C4-C6-C7 -118° | 0.00 |
| 2 | C1-C2-C3-C4 119°; C2-C3-C4-C5 -63°; C3-C4-C6-C7 -117° | 0.09 |
| 3 | C1-C2-C3-C4 -121°; C2-C3-C4-C5 -174°; C3-C4-C6-C7 -122° | 0.32 |
| 4 | C1-C2-C3-C4 -121°; C2-C3-C4-C5 61°; C3-C4-C6-C7 123° | 0.41 |
| 5 | C1-C2-C3-C4 121°; C2-C3-C4-C5 -64°; C3-C4-C6-C7 5° | 0.49 |

19
C=CC[C@H](C)C=C conformer 1, 0.00 kcal/mol
C 0.7217 -1.7891 2.2396
C 0.6158 -1.4176 0.9645
C -0.6189 -0.8260 0.3628
C -0.4049 0.5909 -0.1929
C -1.7389 1.1841 -0.6401
C 0.5664 0.5767 -1.3339
C 1.7385 1.2092 -1.3497
H -0.1121 -1.6900 2.9231
H 1.6387 -2.2040 2.6323
H 1.4725 -1.5253 0.3086
H -1.4123 -0.8000 1.1128
H -0.9735 -1.4613 -0.4558
H 0.0123 1.2102 0.6058
H -1.6095 2.1996 -1.0110
H -2.1736 0.5847 -1.4420
H -2.4494 1.2054 0.1863
H 0.2623 -0.0004 -2.2039
H 2.3936 1.1632 -2.2076
H 2.0711 1.7895 -0.4989

19
C=CC[C@H](C)C=C conformer 2, 0.09 kcal/mol
C 0.2520 2.3223 -1.8996
C 0.7750 1.6240 -0.8929
C -0.0159 0.9893 0.2064
C 0.1483 -0.5390 0.2595
C -0.3846 -1.1940 -1.0122
C -0.5540 -1.0863 1.4642
C 0.0429 -1.7205 2.4719
H -0.8164 2.4780 -1.9751
H 0.8737 2.7584 -2.6682
H 1.8511 1.4857 -0.8508
H 0.3034 1.4003 1.1674
H -1.0748 1.2341 0.0860
H 1.2148 -0.7643 0.3564
H 0.1149 -0.7999 -1.8958
H -1.4536 -0.9981 -1.1180
H -0.2411 -2.2730 -0.9809
H -1.6307 -0.9404 1.4912
H 1.1130 -1.8837 2.4736
H -0.5179 -2.0929 3.3169

19
C=CC[C@H](C)C=C conformer 3, 0.32 kcal/mol
C -1.1578 1.8602 1.7611
C -0.2503 0.8947 1.6285
C 0.7188 0.7850 0.4955
C 0.5955 -0.5342 -0.2818
C 1.7135 -0.6362 -1.3176
C -0.7422 -0.6397 -0.9478
C -1.6225 -1.6179 -0.7465
H -1.2442 2.6507 1.0269
H -1.8369 1.8852 2.6009
H -0.1985 0.1129 2.3800
H 1.7401 0.8572 0.8804
H 0.5774 1.6221 -0.1939
H 0.6912 -1.3625 0.4267
H 1.6373 0.1794 -2.0386
H 1.6542 -1.5755 -1.8649
H 2.6917 -0.5729 -0.8408
H -0.9820 0.1543 -1.6503
H -1.4171 -2.4204 -0.0499
H -2.5683 -1.6424 -1.2679

19
C=CC[C@H](C)C=C conformer 4, 0.41 kcal/mol
C -1.3271 -1.9338 1.3985
C -0.3852 -1.5097 0.5573
C 0.7330 -0.5899 0.9341
C 0.7475 0.7183 0.1177
C -0.5252 1.5217 0.3331
C 1.0428 0.4238 -1.3257
C 0.2837 0.7475 -2.3716
H -1.3309 -1.6291 2.4372
H -2.1151 -2.5980 1.0733
H -0.4192 -1.8306 -0.4784
H 0.6618 -0.3476 1.9963
H 1.6882 -1.1005 0.7826
H 1.5903 1.3046 0.4988
H -0.6747 1.7081 1.3964
H -1.3983 0.9829 -0.0337
H -0.4743 2.4829 -0.1767
H 1.9679 -0.1164 -1.5049
H -0.6493 1.2809 -2.2588
H 0.5840 0.4851 -3.3755

C=CC[C@H](C)N=[N+]=[N-]:

| conformer | shape | relative energy (kcal/mol) |
| --- | --- | --- |
| 1 | C1-C2-C3-C4 -120°; C2-C3-C4-C5 180°; C3-C4-N6-N7 52° | 0.00 |
| 2 | C1-C2-C3-C4 117°; C2-C3-C4-C5 -68°; C3-C4-N6-N7 -66° | 0.05 |
| 3 | C1-C2-C3-C4 120°; C2-C3-C4-C5 -175°; C3-C4-N6-N7 64° | 0.22 |
| 4 | C1-C2-C3-C4 114°; C2-C3-C4-C5 -179°; C3-C4-N6-N7 -94° | 0.24 |
| 5 | C1-C2-C3-C4 -110°; C2-C3-C4-C5 -62°; C3-C4-N6-N7 65° | 0.46 |

17
C=CC[C@H](C)N=[N+]=[N-] conformer 1, 0.00 kcal/mol
C 0.1489 -1.5904 -2.0934
C -0.0183 -0.3205 -1.7301
C 0.5989 0.2935 -0.5138
C -0.4386 0.8266 0.4721
C 0.2083 1.4381 1.7028
N -1.4137 -0.2231 0.8637
N -0.8948 -1.2629 1.2685
N -0.5195 -2.2659 1.6494
H -0.3264 -1.9897 -2.9771
H 0.7647 -2.2636 -1.5108
H -0.6523 0.3256 -2.3283
H 1.2400 1.1321 -0.7979
H 1.2374 -0.4375 -0.0100
H -1.0573 1.5707 -0.0271
H 0.8651 2.2595 1.4185
H -0.5489 1.8157 2.3861
H 0.8064 0.6917 2.2276

17
C=CC[C@H](C)N=[N+]=[N-] conformer 2, 0.05 kcal/mol
C 0.1536 2.4545 -0.9310
C -0.5919 1.3797 -0.6810
C -0.1100 -0.0320 -0.7969
C -0.1420 -0.7687 0.5437
C 0.8724 -0.2310 1.5291
N 0.1758 -2.2070 0.3512
N -0.6748 -2.8240 -0.2909
N -1.3977 -3.4838 -0.8679
H -0.2476 3.4525 -0.8322
H 1.1843 2.3603 -1.2464
H -1.6220 1.5134 -0.3659
H 0.9089 -0.0559 -1.1873
H -0.7468 -0.5710 -1.5045
H -1.1477 -0.6913 0.9705
H 0.6942 0.8261 1.7137
H 0.8137 -0.7722 2.4706
H 1.8775 -0.3495 1.1254

17
C=CC[C@H](C)N=[N+]=[N-] conformer 3, 0.22 kcal/mol
C -2.5901 -1.1704 0.4138
C -1.2798 -1.1788 0.1755
C -0.5378 -0.0327 -0.4367
C 0.5698 0.5139 0.4635
C 1.2279 1.7472 -0.1291
N 1.5790 -0.5345 0.7685
N 2.1939 -0.9404 -0.2185
N 2.8174 -1.3886 -1.0564
H -3.2014 -0.3151 0.1560
H -3.0857 -2.0157 0.8682
H -0.6930 -2.0486 0.4472
H -0.0867 -0.3364 -1.3877
H -1.2338 0.7782 -0.6595
H 0.1497 0.7497 1.4392
H 1.6611 1.5214 -1.1049
H 2.0180 2.1121 0.5237
H 0.4916 2.5386 -0.2627

17
C=CC[C@H](C)N=[N+]=[N-] conformer 4, 0.24 kcal/mol
C -1.0010 1.6374 1.8859
C -0.5474 0.4556 1.4712
C -0.8587 -0.1383 0.1337
C 0.3679 -0.2697 -0.7694
C 0.0052 -0.8471 -2.1224
N 1.3574 -1.1892 -0.1513
N 2.2225 -0.6365 0.5276
N 3.0722 -0.2365 1.1670
H -0.7406 2.0306 2.8576
H -1.6511 2.2387 1.2634
H 0.0951 -0.1221 2.1268
H -1.5978 0.4803 -0.3797
H -1.2868 -1.1366 0.2551
H 0.8278 0.7147 -0.8924
H -0.4213 -1.8420 -1.9997
H 0.8854 -0.9267 -2.7561
H -0.7287 -0.2126 -2.6173

C=CC[C@H](C)S:

| conformer | shape | relative energy (kcal/mol) |
| --- | --- | --- |
| 1 | C1-C2-C3-C4 -117°; C2-C3-C4-C5 -173°; C3-C4-S6-H16 -50° | 0.00 |
| 2 | C1-C2-C3-C4 111°; C2-C3-C4-C5 59°; C3-C4-S6-H16 57° | 0.70 |
| 3 | C1-C2-C3-C4 119°; C2-C3-C4-C5 -65°; C3-C4-S6-H16 177° | 0.78 |
| 4 | C1-C2-C3-C4 -113°; C2-C3-C4-C5 63°; C3-C4-S6-H16 75° | 0.90 |
| 5 | C1-C2-C3-C4 -113°; C2-C3-C4-C5 -61°; C3-C4-S6-H16 63° | 1.04 |

16
C=CC[C@H](C)S conformer 1, 0.00 kcal/mol
C 0.2064 -2.4542 -0.8244
C 0.6013 -1.1870 -0.9405
C 0.6607 -0.2120 0.1913
C -0.2906 0.9724 0.0185
C -0.0809 2.0136 1.1068
S -2.0388 0.4662 0.0989
H 0.1747 -3.1157 -1.6780
H -0.0913 -2.8596 0.1337
H 0.8883 -0.8098 -1.9173
H 1.6750 0.1944 0.2626
H 0.4369 -0.7147 1.1341
H -0.1206 1.4306 -0.9569
H -0.7556 2.8589 0.9810
H 0.9435 2.3842 1.0745
H -0.2587 1.5770 2.0897
H -1.9501 -0.5443 -0.7739

16
C=CC[C@H](C)S conformer 2, 0.70 kcal/mol
C -1.1023 1.7297 1.2348
C -0.5909 0.5060 1.1024
C -0.9429 -0.4315 -0.0097
C 0.2014 -0.6717 -1.0052
C 1.4509 -1.2375 -0.3468
S 0.5689 0.8089 -1.9972
H -0.8172 2.3741 2.0540
H -1.8257 2.1117 0.5263
H 0.1298 0.1577 1.8338
H -1.2161 -1.4030 0.4132
H -1.8080 -0.0484 -0.5503
H -0.1573 -1.3792 -1.7549
H 1.8881 -0.5148 0.3408
H 2.2015 -1.4803 -1.0951
H 1.2093 -2.1425 0.2142
H 0.8104 1.6208 -0.9604

16
C=CC[C@H](C)S conformer 3, 0.78 kcal/mol
C -0.6138 -2.3728 -0.5390
C -0.1062 -1.5605 0.3863
C 0.8832 -0.4731 0.1070
C 0.3434 0.9101 0.4810
C -0.8401 1.3206 -0.3765
S 1.7403 2.0683 0.3019
H -1.3212 -3.1478 -0.2822
H -0.3267 -2.2835 -1.5787
H -0.4184 -1.6743 1.4196
H 1.1546 -0.4783 -0.9511
H 1.7955 -0.6579 0.6804
H 0.0567 0.8997 1.5335
H -1.2067 2.3050 -0.0894
H -1.6546 0.6044 -0.2672
H -0.5487 1.3582 -1.4259
H 1.0625 3.1820 0.6001

16
C=CC[C@H](C)S conformer 4, 0.90 kcal/mol
C 0.4468 -1.6157 -1.5847
C 0.4388 -1.3211 -0.2854
C -0.7238 -0.7121 0.4329
C -0.4711 0.7153 0.9360
C -0.2187 1.6972 -0.1960
S 0.8401 0.7955 2.1996
H 1.3120 -2.0575 -2.0575
H -0.4180 -1.4269 -2.2079
H 1.3206 -1.5311 0.3098
H -0.9878 -1.3348 1.2895
H -1.5868 -0.6856 -0.2378
H -1.3548 1.0310 1.4934
H -0.0961 2.7073 0.1880
H -1.0543 1.6855 -0.8976
H 0.6817 1.4249 -0.7459
H 1.8715 0.6279 1.3635

C=CC[C@H](C)SC:

| conformer | shape | relative energy (kcal/mol) |
| --- | --- | --- |
| 1 | C1-C2-C3-C4 118°; C2-C3-C4-C5 -67°; C3-C4-S6-C7 -70° | 0.00 |
| 2 | C1-C2-C3-C4 120°; C2-C3-C4-C5 -63°; C3-C4-S6-C7 -172° | 0.09 |
| 3 | C1-C2-C3-C4 -119°; C2-C3-C4-C5 59°; C3-C4-S6-C7 -66° | 0.23 |
| 4 | C1-C2-C3-C4 -113°; C2-C3-C4-C5 -66°; C3-C4-S6-C7 -70° | 0.37 |
| 5 | C1-C2-C3-C4 119°; C2-C3-C4-C5 -64°; C3-C4-S6-C7 65° | 0.57 |

19
C=CC[C@H](C)SC conformer 1, 0.00 kcal/mol
C -2.7034 1.0603 -0.5754
C -1.4505 1.1872 -0.1410
C -0.6447 0.0809 0.4666
C 0.6009 -0.2533 -0.3591
C 0.2395 -0.8617 -1.7059
S 1.6801 -1.4392 0.4904
C 2.3091 -0.4174 1.8318
H -3.2384 1.8940 -1.0064
H -3.2261 0.1153 -0.5047
H -0.9566 2.1501 -0.2309
H -0.3377 0.3774 1.4718
H -1.2529 -0.8203 0.5662
H 1.1864 0.6571 -0.5155
H 1.1301 -1.0372 -2.3057
H -0.4300 -0.1989 -2.2518
H -0.2717 -1.8151 -1.5637
H 1.5210 -0.1172 2.5184
H 3.0292 -1.0248 2.3750
H 2.8157 0.4627 1.4399

19
C=CC[C@H](C)SC conformer 2, 0.09 kcal/mol
C 1.9463 -2.4254 0.6880
C 1.6749 -1.4297 -0.1537
C 0.3094 -1.1069 -0.6742
C -0.1386 0.3088 -0.2984
C -0.2698 0.4830 1.2053
S -1.7028 0.6029 -1.1720
C -1.9477 2.3538 -0.8353
H 2.9534 -2.6175 1.0288
H 1.1634 -3.0778 1.0526
H 2.4845 -0.7938 -0.4983
H -0.4147 -1.8270 -0.2856
H 0.3041 -1.1932 -1.7633
H 0.5870 1.0246 -0.6954
H -0.5829 1.4924 1.4655
H -1.0074 -0.2171 1.5981
H 0.6850 0.2888 1.6942
H -1.0862 2.9315 -1.1647
H -2.8177 2.6622 -1.4097
H -2.1401 2.5405 0.2181

19
C=CC[C@H](C)SC conformer 3, 0.23 kcal/mol
C -0.0061 -1.8761 2.1199
C -0.4141 -0.8667 1.3523
C -0.3299 -0.8613 -0.1416
C 0.5390 0.2654 -0.7139
C 1.9708 0.1961 -0.2041
S -0.0924 1.9270 -0.3388
C -1.6266 1.9111 -1.2806
H -0.0887 -1.8330 3.1963
H 0.4177 -2.7743 1.6895
H -0.8278 0.0222 1.8146
H -1.3344 -0.7836 -0.5644
H 0.0838 -1.8133 -0.4850
H 0.5409 0.1749 -1.8025
H 2.5924 0.9444 -0.6917
H 2.0084 0.3604 0.8720
H 2.3880 -0.7909 -0.4050
H -2.3579 1.2276 -0.8556
H -2.0286 2.9206 -1.2416
H -1.4346 1.6495 -2.3196

19
C=CC[C@H](C)SC conformer 4, 0.37 kcal/mol
C -0.4374 2.7669 0.3924
C -0.6537 1.5619 0.9184
C 0.2700 0.3953 0.7393
C -0.3459 -0.7271 -0.1019
C -1.5251 -1.3884 0.5974
S 0.8591 -2.0363 -0.4611
C 1.9423 -1.1800 -1.6153
H -1.1317 3.5813 0.5399
H 0.4495 2.9694 -0.1946
H -1.5499 1.4012 1.5066
H 1.1893 0.7479 0.2708
H 0.5423 -0.0266 1.7101
H -0.6716 -0.3183 -1.0616
H -1.9570 -2.1693 -0.0250
H -1.2030 -1.8382 1.5376
H -2.3012 -0.6575 0.8184
H 1.3823 -0.8315 -2.4811
H 2.4584 -0.3456 -1.1464
H 2.6830 -1.9051 -1.9438